Calculated conformers (isolated molecules, atoms numbered as in the SMILES, hydrogens last, from a machine-learned potential, ±0.1 kcal/mol)

CN(C)CC(=O)c1cccc(C(=O)O)c1

| conformer | shape | relative energy (kcal/mol) |
| --- | --- | --- |
| 1 | C1-N2-C4-C5 66°; N2-C4-C5-O6 -121°; C4-C5-C7-C8 -175°; C10-C11-C12-O13 -179°; C11-C12-O14-H27 180° | 0.00 |
| 2 | C1-N2-C4-C5 66°; N2-C4-C5-O6 -118°; C4-C5-C7-C8 179°; C10-C11-C12-O13 0°; C11-C12-O14-H27 -180° | 0.07 |
| 3 | C1-N2-C4-C5 174°; N2-C4-C5-O6 121°; C4-C5-C7-C8 -1°; C10-C11-C12-O13 1°; C11-C12-O14-H27 180° | 0.38 |
| 4 | C1-N2-C4-C5 63°; N2-C4-C5-O6 -124°; C4-C5-C7-C8 7°; C10-C11-C12-O13 180°; C11-C12-O14-H27 -180° | 0.79 |
| 5 | C1-N2-C4-C5 -66°; N2-C4-C5-O6 0°; C4-C5-C7-C8 -180°; C10-C11-C12-O13 0°; C11-C12-O14-H27 -180° | 1.24 |

CN(C)CC(=O)c1cccc(C(C)(C)C)c1

| conformer | shape | relative energy (kcal/mol) |
| --- | --- | --- |
| 1 | C1-N2-C4-C5 -175°; N2-C4-C5-O6 -122°; C4-C5-C7-C8 -180°; C10-C11-C12-C13 -3° | 0.00 |
| 2 | C1-N2-C4-C5 174°; N2-C4-C5-O6 117°; C4-C5-C7-C8 0°; C10-C11-C12-C13 -59° | 0.24 |
| 3 | C1-N2-C4-C5 173°; N2-C4-C5-O6 117°; C4-C5-C7-C8 0°; C10-C11-C12-C13 -122° | 0.29 |
| 4 | C1-N2-C4-C5 -66°; N2-C4-C5-O6 1°; C4-C5-C7-C8 -1°; C10-C11-C12-C13 -118° | 1.11 |
| 5 | C1-N2-C4-C5 -65°; N2-C4-C5-O6 0°; C4-C5-C7-C8 -180°; C10-C11-C12-C13 180° | 1.28 |

CN(C)CC(=O)c1cccc(C(F)(F)F)c1

| conformer | shape | relative energy (kcal/mol) |
| --- | --- | --- |
| 1 | C1-N2-C4-C5 -66°; N2-C4-C5-O6 119°; C4-C5-C7-C8 -177°; C10-C11-C12-F13 151° | 0.00 |
| 2 | C1-N2-C4-C5 -176°; N2-C4-C5-O6 -126°; C4-C5-C7-C8 7°; C10-C11-C12-F13 -85° | 0.39 |
| 3 | C1-N2-C4-C5 66°; N2-C4-C5-O6 -121°; C4-C5-C7-C8 3°; C10-C11-C12-F13 -132° | 0.43 |
| 4 | C1-N2-C4-C5 174°; N2-C4-C5-O6 117°; C4-C5-C7-C8 2°; C10-C11-C12-F13 3° | 0.46 |
| 5 | C1-N2-C4-C5 -66°; N2-C4-C5-O6 0°; C4-C5-C7-C8 -180°; C10-C11-C12-F13 148° | 1.45 |

CN(C)CC(=O)c1cccc(C=O)c1

| conformer | shape | relative energy (kcal/mol) |
| --- | --- | --- |
| 1 | C1-N2-C4-C5 173°; N2-C4-C5-O6 122°; C4-C5-C7-C8 -3°; C10-C11-C12-O13 0° | 0.00 |
| 2 | C1-N2-C4-C5 169°; N2-C4-C5-O6 118°; C4-C5-C7-C8 179°; C10-C11-C12-O13 180° | 0.05 |
| 3 | C1-N2-C4-C5 63°; N2-C4-C5-O6 -123°; C4-C5-C7-C8 5°; C10-C11-C12-O13 180° | 0.91 |
| 4 | C1-N2-C4-C5 71°; N2-C4-C5-O6 -1°; C4-C5-C7-C8 178°; C10-C11-C12-O13 180° | 1.28 |
| 5 | C1-N2-C4-C5 -66°; N2-C4-C5-O6 0°; C4-C5-C7-C8 0°; C10-C11-C12-O13 0° | 1.28 |

CN(C)CC(=O)c1cccc(CN)c1

| conformer | shape | relative energy (kcal/mol) |
| --- | --- | --- |
| 1 | C1-N2-C4-C5 -62°; N2-C4-C5-O6 120°; C4-C5-C7-C8 -3°; C10-C11-C12-N13 -44°; C11-C12-N13-H28 -65° | 0.00 |
| 2 | C1-N2-C4-C5 62°; N2-C4-C5-O6 -121°; C4-C5-C7-C8 2°; C10-C11-C12-N13 -44°; C11-C12-N13-H28 177° | 0.02 |
| 3 | C1-N2-C4-C5 -173°; N2-C4-C5-O6 -117°; C4-C5-C7-C8 -178°; C10-C11-C12-N13 -132°; C11-C12-N13-H28 -176° | 0.07 |
| 4 | C1-N2-C4-C5 64°; N2-C4-C5-O6 -119°; C4-C5-C7-C8 -178°; C10-C11-C12-N13 95°; C11-C12-N13-H28 -58° | 0.11 |
| 5 | C1-N2-C4-C5 63°; N2-C4-C5-O6 -121°; C4-C5-C7-C8 2°; C10-C11-C12-N13 -89°; C11-C12-N13-H28 -59° | 0.25 |

CN(C)CC(=O)c1cccc(Cl)c1

| conformer | shape | relative energy (kcal/mol) |
| --- | --- | --- |
| 1 | C1-N2-C4-C5 174°; N2-C4-C5-O6 121°; C4-C5-C7-C8 -179° | 0.00 |
| 2 | C1-N2-C4-C5 66°; N2-C4-C5-O6 -117°; C4-C5-C7-C8 -3° | 0.21 |
| 3 | C1-N2-C4-C5 66°; N2-C4-C5-O6 0°; C4-C5-C7-C8 -180° | 1.24 |
| 4 | C1-N2-C4-C5 -66°; N2-C4-C5-O6 0°; C4-C5-C7-C8 0° | 1.25 |
| 5 | C1-N2-C4-C5 -167°; N2-C4-C5-O6 -1°; C4-C5-C7-C8 178° | 1.45 |